**Enthalpies of isomers of C7H11N, computed (gas phase, 298.15 K, machine-learned potential, ±0.8 kJ/mol)**

isomer: enthalpy above the lowest of these (kJ/mol)
C#CC/C(C)=C/CN: 0
C#CC/C(C)=C\CN: 2